## Geometry (computed, gas phase, Å, at the energy minimum)

37
C14H21NO
H 0.0290 -0.3634 1.3396
H -0.2907 -0.0567 -2.9301
C 3.0184 -1.2441 0.0829
C -0.8360 -0.0163 -1.9844
C -2.2725 1.4319 -0.5005
N -0.3252 2.1921 0.9339
H 0.2004 2.4103 0.0976
C 1.5994 -2.9194 1.0420
C -1.5331 1.3298 -1.8321
H -1.4063 -0.9812 0.5201
H 0.0087 -2.4354 -0.9652
H 4.8948 -0.9210 1.0667
H -2.2316 1.4906 -2.6565
C 0.1114 -0.2947 -0.8215
C -0.6450 -0.1929 0.5000
H -3.0469 0.6570 -0.4761
H 0.6734 -3.4801 1.0368
H -4.1117 3.6759 0.8974
H 1.2423 -1.7049 -1.9798
H -3.6984 2.8680 -1.2010
C 3.7411 -2.4484 2.0407
C 3.9718 -1.4840 1.0643
C -1.3304 1.1585 0.6869
C 2.5524 -3.1673 2.0257
H 4.4830 -2.6390 2.8032
O -3.5917 2.8717 0.8762
H -2.2265 3.5771 -0.5212
H -1.9394 1.1126 1.5890
H 2.3655 -3.9206 2.7783
H -0.7902 2.1321 -1.8992
C 1.8181 -1.9567 0.0589
H -1.5896 -0.8108 -2.0185
H 0.9032 0.4641 -0.8296
C -2.9628 2.7752 -0.3965
H 3.2078 -0.4949 -0.6758
C 0.7807 -1.6617 -0.9895
H -0.7736 3.0464 1.2371
SMILES: N[C@@H]1C[C@@H](Cc2ccccc2)CC[C@@H]1CO

37
C14H21NO
C -1.9496 1.1888 -1.2301
O 1.0674 3.4578 -0.9408
C 2.8750 -2.2935 0.5952
H -1.5174 3.2430 -0.7727
H 0.0291 2.7777 2.5218
C 0.3100 2.3178 -1.2977
C 1.6258 -1.9733 1.1159
H -0.4415 0.4901 2.3078
N -0.1047 3.0163 1.5472
H -1.6391 -2.5757 0.5743
C 0.5743 -2.8781 -0.8373
C 2.9762 -2.9065 -0.6486
C -0.8932 -1.8717 0.9496
H -0.4934 -0.4002 -1.3810
C -0.9762 2.0226 0.9034
H 1.8877 -3.6882 -2.3259
H -2.9664 1.3089 -0.8452
H 0.8811 1.4040 -1.1045
C -1.0539 2.2644 -0.6094
H 1.5556 -1.5050 2.0894
H -2.0036 2.0883 1.2886
H -0.3220 -3.1159 -1.3961
H 0.5629 0.5239 0.8671
C -1.4649 -0.2247 -0.9142
C -0.4655 0.6245 1.2211
H 1.0950 3.4489 0.0258
H 3.7674 -2.0676 1.1621
C -1.3516 -0.4478 0.5919
H -0.5447 3.9289 1.5281
H -2.3562 -0.3319 1.0168
H -2.0026 1.3367 -2.3104
H 0.1527 2.3748 -2.3758
C 0.4574 -2.2526 0.4049
H -0.8827 -1.9671 2.0380
C 1.8202 -3.2027 -1.3624
H -2.1543 -0.9566 -1.3425
H 3.9457 -3.1583 -1.0543
SMILES: N[C@@H]1C[C@H](Cc2ccccc2)CC[C@@H]1CO

37
C14H21NO
H 4.4730 -1.6452 -0.0338
H 1.3067 -2.3448 -0.2066
H -0.7541 -0.9277 0.0598
C 1.6410 -0.0011 1.0865
H 3.2171 -2.9022 -1.4313
C 1.7711 -1.5834 -0.8455
H -0.9362 1.4442 -1.8362
H -5.0333 0.1081 1.5821
C -3.4718 3.0172 0.8386
C -2.4425 1.1705 -0.3464
C -4.3822 2.1490 1.4285
H 2.9964 0.1330 -0.5762
C -4.3260 0.7905 1.1316
H -5.1310 2.5259 2.1107
H 4.2301 -0.6589 1.4162
H 2.0878 -2.6404 -2.5598
C -3.3645 0.3091 0.2518
H 1.2293 -0.7776 1.7359
C -2.5103 2.5286 -0.0413
O 3.2568 -2.4963 1.4206
H -1.8040 3.2097 -0.4989
C 3.7415 -1.3501 0.7228
C 0.6615 -0.8060 -1.5371
H 0.9265 1.5909 -0.1722
H 2.2155 0.6740 1.7251
H 3.9871 -2.8855 1.9026
H 1.1155 -0.0457 -2.1820
C 2.5698 -0.6490 0.0629
C 0.5083 0.7591 0.4067
C -0.2808 -0.1404 -0.5396
H -3.3292 -0.7485 0.0214
H 0.0937 -1.4796 -2.1869
H -1.8554 -0.0439 -1.9973
C -1.3880 0.6253 -1.2701
H -0.1591 1.1953 1.1518
N 2.6493 -2.1789 -1.8547
H -3.5097 4.0747 1.0605
SMILES: N[C@@H]1C[C@H](Cc2ccccc2)CC[C@H]1CO

18
C4H7BBrF3O2
C 2.4532 0.6400 0.5437
C 1.0724 0.0172 0.6151
O -3.3162 -0.2918 0.0506
F 2.3813 1.8020 -0.1211
F 2.9516 0.9076 1.7492
B -2.0194 0.1045 -0.1164
H -0.9211 -1.7956 -0.2509
H -1.2108 -1.0284 -1.7827
C -0.9135 -0.8230 -0.7494
O -1.6956 1.3700 0.2711
C 0.5067 -0.2624 -0.7668
H 1.1794 -0.9444 -1.2868
H -3.4813 -1.1919 -0.2281
Br 1.1808 -1.6026 1.6831
F 3.3312 -0.1308 -0.0990
H 0.4385 0.7003 1.1724
H -2.4545 1.8426 0.6213
H 0.5171 0.6866 -1.3055
SMILES: OB(O)CC[C@@H](Br)C(F)(F)F